Distorted molecules, computed positions (bohr), relaxed positions (bohr), forces (hartree/bohr, ±0.00018) and work on the way back, half of force times distance (hartree). Atoms in the order of the SMILES, hydrogens last

# C=C/C=C(/C=O)c1ccc(Cl)cc1

22
positions, relaxed positions, forces, work
C 2.347 -3.488 -5.453 2.275 -3.668 -5.551 -0.0103 -0.0862 -0.1358 0.0148
C 1.499 -2.258 -3.484 1.368 -2.435 -3.532 -0.1596 -0.0045 -0.2607 0.0171
C 2.667 -2.183 -1.586 2.721 -2.345 -1.156 0.2244 -0.0540 0.3319 0.0818
C 2.058 -1.396 0.728 2.025 -1.092 0.961 -0.0597 0.1063 0.0468 0.0226
C 3.534 -1.523 3.169 3.651 -1.482 3.199 0.0368 -0.0506 -0.1027 -0.0004
O 3.428 -0.444 5.063 3.268 -0.602 5.273 -0.0378 0.0561 0.0825 0.0073
C -0.079 0.607 1.086 -0.193 0.583 1.165 -0.0188 -0.0882 0.0681 0.0048
C -1.696 -0.167 3.445 -1.899 0.319 3.163 -0.0350 0.1952 -0.2347 0.0841
C -4.000 1.753 2.974 -4.000 1.879 3.348 0.0364 -0.2741 0.3345 0.0453
C -4.573 3.313 1.535 -4.379 3.743 1.540 -0.0390 0.2488 -0.2348 0.0491
Cl -6.838 5.958 1.660 -6.993 5.695 1.767 0.0080 -0.0334 0.0099 0.0043
C -2.796 3.886 -0.468 -2.693 4.072 -0.440 -0.0719 0.0717 -0.0269 0.0026
C -0.788 2.567 -0.718 -0.606 2.489 -0.612 0.1523 -0.0583 -0.0125 0.0155
H 1.046 -3.921 -7.447 1.235 -3.749 -7.304 0.0336 0.0225 0.0636 0.0097
H 4.008 -4.908 -5.653 4.085 -4.621 -5.479 -0.0211 0.0392 0.0174 0.0063
H -0.344 -1.620 -3.421 -0.444 -1.496 -3.642 -0.0372 0.0236 -0.0137 0.0048
H 4.204 -3.618 -1.238 4.444 -3.459 -1.061 0.0015 0.0159 -0.0181 -0.0002
H 5.226 -2.568 2.936 5.313 -2.695 2.840 0.0253 -0.0310 -0.0126 0.0037
H -1.470 -1.251 4.890 -1.583 -1.113 4.580 0.0148 -0.0673 0.0850 -0.0187
H -5.403 1.619 4.803 -5.328 1.666 4.881 0.0307 0.0018 -0.0429 -0.0005
H -3.011 5.508 -1.814 -3.003 5.552 -1.811 -0.0075 -0.0161 0.0193 -0.0004
H 1.103 3.140 -2.117 0.736 2.761 -2.130 -0.0658 -0.0174 0.0363 0.0151

Sum of the work: 0.3688 hartree. Energy above the relaxed shape: 0.3502 hartree

# N#Cc1ccc(CC(=O)OC(=O)CC2CC2)cc1

31
positions, relaxed positions, forces, work
N -9.354 -1.195 -0.739 -9.285 -1.359 -0.709 -0.0630 -0.0172 0.0170 -0.0005
C -7.338 -0.818 -1.335 -7.278 -0.717 -1.293 0.0922 0.0338 -0.0204 0.0040
C -4.719 0.087 -1.955 -4.786 0.073 -2.011 -0.0481 -0.0373 -0.0108 0.0022
C -4.178 2.583 -1.714 -4.033 2.574 -1.626 0.0738 0.0145 0.0021 0.0054
C -1.564 3.308 -2.249 -1.619 3.318 -2.317 -0.0101 0.0013 -0.0177 0.0009
C 0.205 1.653 -3.413 0.073 1.596 -3.381 -0.0923 -0.0555 0.0222 0.0080
C 2.644 2.305 -4.286 2.677 2.436 -4.161 0.0478 0.0574 0.0609 0.0084
C 4.133 3.767 -2.055 4.144 3.781 -2.111 0.0360 0.0467 -0.0500 0.0019
O 5.370 5.779 -2.329 5.349 5.658 -2.425 -0.0489 -0.0752 0.0097 0.0046
O 3.862 2.784 0.265 3.902 2.866 0.341 0.0010 0.0358 0.0370 0.0029
C 3.821 0.361 0.941 3.834 0.320 0.817 0.0251 -0.0498 -0.1057 0.0077
O 4.389 -1.250 -0.641 4.458 -1.243 -0.697 -0.0040 0.0175 0.0275 -0.0008
C 3.004 -0.162 3.415 3.000 -0.163 3.489 0.0211 0.0186 0.0834 0.0030
C 1.909 -2.643 3.845 1.841 -2.736 3.797 -0.0111 -0.0907 -0.0141 0.0049
C -0.044 -3.108 5.964 0.022 -3.148 5.932 0.0284 -0.0223 -0.0295 0.0019
C -0.861 -3.087 3.303 -0.926 -3.034 3.252 -0.0222 0.0508 -0.0236 0.0027
C -0.641 -0.951 -3.735 -0.694 -0.898 -3.738 -0.0085 0.0205 0.0083 0.0008
C -3.076 -1.688 -3.062 -3.112 -1.664 -3.074 0.0282 0.0693 0.0137 0.0002
H -5.422 3.921 -0.894 -5.339 3.908 -0.801 -0.0103 0.0079 0.0036 -0.0003
H -0.953 5.292 -2.006 -1.042 5.260 -2.024 -0.0082 -0.0120 0.0011 0.0005
H 3.772 0.812 -4.819 3.792 0.818 -4.768 0.0213 -0.0358 -0.0108 -0.0002
H 2.654 3.680 -5.669 2.578 3.773 -5.721 -0.0033 0.0277 -0.0349 0.0023
H 4.729 0.011 4.806 4.670 0.062 4.685 -0.0289 0.0059 -0.0263 0.0026
H 1.641 1.290 3.906 1.675 1.312 4.042 -0.0001 0.0046 0.0079 0.0006
H 3.066 -4.441 3.288 3.050 -4.301 3.290 -0.0157 0.0427 0.0141 0.0031
H 0.009 -5.002 6.696 0.035 -4.960 6.864 0.0019 0.0031 0.0133 0.0012
H -0.317 -1.546 7.112 -0.386 -1.558 7.146 -0.0123 0.0211 0.0238 0.0007
H -1.629 -4.723 2.424 -1.560 -4.767 2.386 0.0058 -0.0156 -0.0021 0.0006
H -1.934 -1.408 2.557 -1.956 -1.363 2.684 0.0130 -0.0147 0.0130 0.0004
H 0.595 -2.416 -4.432 0.621 -2.251 -4.520 0.0055 0.0047 -0.0043 0.0006
H -3.776 -3.442 -3.327 -3.703 -3.599 -3.353 -0.0141 -0.0578 -0.0084 0.0041

Sum of the work: 0.0745 hartree. Energy above the relaxed shape: 0.0762 hartree